Relaxed molecules, computed positions (Å). Atoms in no particular order

29
C10H18Si
H -2.435 -2.224 -1.865
C 1.263 3.635 -1.017
H 0.005 -0.221 -1.253
H -0.250 -2.316 2.491
C 2.451 4.075 -1.426
C 0.252 -3.485 -0.528
H 0.513 2.204 2.591
H -0.203 0.171 1.767
H 1.214 -3.425 -0.018
H -3.278 -1.610 -0.444
C 0.764 2.553 1.598
C -0.226 -0.496 -0.226
H -0.149 -4.488 -0.372
H 0.041 1.974 -1.510
H 0.433 -3.363 -1.597
Si -0.931 -2.186 0.107
H 2.656 5.131 -1.528
C -2.562 -2.357 -0.789
H -1.881 -1.658 2.341
H -2.998 -3.343 -0.626
C -1.190 -2.402 1.944
H 1.185 3.543 1.504
H 3.248 3.385 -1.671
C 0.013 0.419 0.731
H -1.607 -3.388 2.153
C 0.564 1.762 0.533
C 0.903 2.190 -0.873
H 0.486 4.352 -0.772
H 1.721 1.569 -1.247

Bonds of each atom but hydrogen, with their lengths:
C2: C5 1.331, C27 1.496, H28 1.085
C5: C2 1.331, H17 1.081, H23 1.082
C6: H9 1.090, H13 1.091, H15 1.091, Si16 1.868
C11: H7 1.082, H22 1.080, C26 1.342
C12: H3 1.088, Si16 1.861, C24 1.345
Si16: C6 1.868, C12 1.861, C18 1.869, C21 1.868
C18: H1 1.092, H10 1.091, Si16 1.869, H20 1.090
C21: H4 1.091, Si16 1.868, H19 1.090, H25 1.091
C24: H8 1.087, C12 1.345, C26 1.465
C26: C11 1.342, C24 1.465, C27 1.508
C27: C2 1.496, H14 1.093, C26 1.508, H29 1.093

Double bonds: C2=C5, C11=C26, C12=C24

C24=C12 E: C26 and Si16 on opposite sides

SMILES: C=CCC(=C)/C=C/[Si](C)(C)C

Atoms in the order of the SMILES: C5, C2, C27, C26, C11, C24, C12, Si16, C21, C18, C6


21
C3H10B2O6
H 0.823 2.635 1.179
H -1.360 0.430 -2.778
H -0.851 -1.062 1.446
H -0.516 -3.342 0.636
O 1.324 0.941 -0.137
H -1.304 1.792 -1.638
O 0.360 -3.248 0.262
C 0.151 -0.785 1.111
C -0.776 0.902 -1.994
O -0.112 2.706 1.391
H 0.718 -0.499 2.000
B 0.860 -1.987 0.374
C 0.047 0.438 0.192
H -2.470 0.805 0.568
H 1.899 0.193 -0.343
O -2.114 1.574 1.016
B -0.763 1.635 0.887
H 0.194 1.201 -2.386
H 2.437 -2.519 -0.643
O 2.091 -1.752 -0.182
O -0.634 -0.061 -0.960

Bonds of each atom but hydrogen, with their lengths:
O5: C13 1.411, H15 0.966
O7: H4 0.957, B12 1.361
C8: H3 1.092, H11 1.093, B12 1.578, C13 1.533
C9: H2 1.086, H6 1.094, H18 1.088, O21 1.420
O10: H1 0.961, B17 1.351
B12: O7 1.361, C8 1.578, O20 1.371
C13: O5 1.411, C8 1.533, B17 1.604, O21 1.428
O16: H14 0.959, B17 1.359
B17: O10 1.351, C13 1.604, O16 1.359
O20: B12 1.371, H19 0.959
O21: C9 1.420, C13 1.428

SMILES: CO[C@](O)(CB(O)O)B(O)O

Atoms in the order of the SMILES: C9, O21, C13, O5, C8, B12, O20, O7, B17, O10, O16


18
C6H7ClN2O2
C 1.133 1.858 0.063
H 2.105 2.827 1.749
H -2.326 -3.629 -0.528
O 1.033 1.734 -1.137
C -1.849 -2.872 -1.140
H -2.580 -2.403 -1.793
H 2.687 3.294 0.135
C -0.446 -0.713 -0.658
H -0.198 -0.353 -1.636
Cl -0.667 -3.687 -2.202
N 0.601 0.934 0.939
O -0.577 -0.913 1.558
H 1.128 3.875 0.711
C -1.181 -1.867 -0.274
C 1.813 3.029 0.721
N -1.269 -2.008 1.023
H 0.700 1.071 1.929
C -0.106 -0.177 0.540

Bonds of each atom but hydrogen, with their lengths:
C1: O4 1.211, N11 1.380, C15 1.506
O4: C1 1.211
C5: H3 1.084, H6 1.087, Cl10 1.786, C14 1.485
C8: H9 1.071, C14 1.421, C18 1.356
Cl10: C5 1.786
N11: C1 1.380, H17 1.004, C18 1.376
O12: N16 1.401, C18 1.342
C14: C5 1.485, C8 1.421, N16 1.308
C15: C1 1.506, H2 1.088, H7 1.085, H13 1.089
N16: O12 1.401, C14 1.308
C18: C8 1.356, N11 1.376, O12 1.342

Double bond: C1=O4
Aromatic bonds: C8:C14, C8:C18, O12:N16, O12:C18, C14:N16

SMILES: CC(=O)Nc1cc(CCl)no1

Atoms in the order of the SMILES: C15, C1, O4, N11, C18, C8, C14, C5, Cl10, N16, O12


19
C4H9N3O3
H 2.773 -1.738 0.817
H -1.151 1.421 1.018
C 0.820 1.556 0.162
N 1.773 -1.864 0.750
O -2.976 0.966 -1.098
H -0.455 -1.865 -0.739
O -2.649 -1.179 -1.193
O 1.382 0.448 0.836
C -0.681 1.416 0.030
H -1.090 2.230 -0.559
N -2.285 -0.034 -0.991
H 1.634 -0.630 -0.892
N -0.947 0.158 -0.659
C 1.174 -0.753 0.094
H 1.269 1.658 -0.833
H -0.751 -1.257 0.900
H 1.060 2.439 0.748
C -0.312 -1.020 -0.077
H 1.411 -1.953 1.690

Bonds of each atom but hydrogen, with their lengths:
C3: O8 1.413, C9 1.513, H15 1.096, H17 1.087
N4: H1 1.010, C14 1.422, H19 1.011
O5: N11 1.220
O7: N11 1.218
O8: C3 1.413, C14 1.427
C9: H2 1.094, C3 1.513, H10 1.085, N13 1.459
N11: O5 1.220, O7 1.218, N13 1.392
N13: C9 1.459, N11 1.392, C18 1.459
C14: N4 1.422, O8 1.427, H12 1.095, C18 1.519
C18: H6 1.083, N13 1.459, C14 1.519, H16 1.097

Double bond: O7=N11

SMILES: N[C@H]1CN([N+](=O)[O-])CCO1

Atoms in the order of the SMILES: N4, C14, C18, N13, N11, O7, O5, C9, C3, O8


20
C5H11NO3
O -0.433 0.067 1.418
C -0.249 -0.395 -1.490
H -1.875 0.762 -0.708
H -1.462 -2.038 -1.241
N -0.605 -1.667 -0.857
H -0.611 2.070 0.959
O 1.842 0.701 -1.964
H -0.592 1.718 -1.455
C 1.274 -0.309 -1.643
H -0.075 -0.595 3.296
H -0.266 1.168 3.163
C 0.149 0.276 2.687
C -0.793 0.863 -0.811
H 1.233 0.392 2.605
H -0.739 -1.522 0.137
H 1.195 -2.079 -1.153
C -0.179 1.154 0.542
H -0.625 -0.416 -2.515
O 1.908 -1.458 -1.413
H 0.901 1.306 0.445

Bonds of each atom but hydrogen, with their lengths:
O1: C12 1.412, C17 1.419
C2: N5 1.465, C9 1.533, C13 1.530, H18 1.092
N5: C2 1.465, H4 1.010, H15 1.013
O7: C9 1.202
C9: C2 1.533, O7 1.202, O19 1.332
C12: O1 1.412, H10 1.086, H11 1.093, H14 1.093
C13: C2 1.530, H3 1.092, H8 1.089, C17 1.514
C17: O1 1.419, H6 1.095, C13 1.514, H20 1.095
O19: C9 1.332, H16 0.981

Double bond: O7=C9

C2 [C@H]: H18, N5, C9 anticlockwise seen from C13

SMILES: COCC[C@H](N)C(=O)O

Atoms in the order of the SMILES: C12, O1, C17, C13, C2, N5, C9, O7, O19


19
C8H8FNO
F 1.863 2.823 0.298
C 2.412 1.579 0.006
H -0.278 1.628 -0.317
H 1.870 -0.476 0.188
H 1.166 0.574 1.420
H 2.655 1.570 -1.056
C 0.115 0.616 -0.446
H -2.699 -1.215 2.487
C -2.257 -1.202 1.509
N 0.636 0.261 -2.989
C 0.384 0.425 -1.874
C -2.406 -1.971 0.406
C 1.419 0.502 0.364
C -1.523 -1.426 -0.584
H 3.327 1.476 0.588
C -0.912 -0.369 0.004
H -3.061 -2.817 0.303
H -1.367 -1.767 -1.592
O -1.344 -0.214 1.284

Bonds of each atom but hydrogen, with their lengths:
F1: C2 1.391
C2: F1 1.391, H6 1.089, C13 1.508, H15 1.089
C7: H3 1.093, C11 1.466, C13 1.539, C16 1.492
C9: H8 1.073, C12 1.353, O19 1.364
N10: C11 1.155
C11: C7 1.466, N10 1.155
C12: C9 1.353, C14 1.434, H17 1.075
C13: C2 1.508, H4 1.091, H5 1.088, C7 1.539
C14: C12 1.434, C16 1.355, H18 1.075
C16: C7 1.492, C14 1.355, O19 1.360
O19: C9 1.364, C16 1.360

Triple bond: N10#C11
Aromatic bonds: C9:C12, C9:O19, C12:C14, C14:C16, C16:O19

C7 [C@H]: H3, C13, C16 anticlockwise seen from C11

SMILES: N#C[C@H](CCF)c1ccco1

Atoms in the order of the SMILES: N10, C11, C7, C13, C2, F1, C16, C14, C12, C9, O19


25
C10H14O
H 1.581 1.518 1.248
H -0.145 -2.031 1.082
H -2.591 2.623 -2.454
C 2.251 -0.624 -1.175
H 1.365 0.010 -1.243
H -1.714 -2.310 -0.683
H 0.470 -0.691 3.101
H 3.216 -0.332 1.916
C -0.150 0.162 1.157
C 1.311 0.486 1.432
H -4.165 2.083 -1.873
H 2.855 -0.496 -2.068
C -2.614 0.671 -1.662
C -1.452 -1.309 -0.369
H -3.524 1.457 -3.391
H -0.742 0.995 0.807
O 3.067 -0.276 -0.076
C 2.435 -0.478 1.169
H 0.070 1.084 3.180
H 1.925 -1.667 -1.106
C -3.257 1.766 -2.383
C -2.081 -0.232 -1.060
C 0.372 0.247 2.571
H 2.082 -1.514 1.251
C -0.566 -1.142 0.628

Bonds of each atom but hydrogen, with their lengths:
C4: H5 1.092, H12 1.086, O17 1.412, H20 1.095
C9: C10 1.522, H16 1.080, C23 1.510, C25 1.467
C10: H1 1.082, C9 1.522, C18 1.504, C23 1.495
C13: C21 1.460, C22 1.209
C14: H6 1.081, C22 1.426, C25 1.344
O17: C4 1.412, C18 1.411
C18: H8 1.091, C10 1.504, O17 1.411, H24 1.098
C21: H3 1.088, H11 1.089, C13 1.460, H15 1.088
C22: C13 1.209, C14 1.426
C23: H7 1.082, C9 1.510, C10 1.495, H19 1.078
C25: H2 1.083, C9 1.467, C14 1.344

Double bond: C14=C25
Triple bond: C13#C22

C14=C25 Z: C22 and C9 on the same side

SMILES: CC#C/C=C\[C@H]1C[C@H]1COC

Atoms in the order of the SMILES: C21, C13, C22, C14, C25, C9, C23, C10, C18, O17, C4


21
C7H9NO3S
O 1.362 0.074 -3.797
O -2.077 0.623 2.796
H -1.590 -2.228 2.489
C -0.717 0.472 -1.233
H 0.136 1.835 1.553
S -0.773 -0.037 2.557
H -1.949 1.365 0.215
O 1.531 1.793 -2.482
C 0.587 -0.162 -1.591
C -0.985 0.931 -0.011
H -0.197 -2.043 1.391
C 1.565 -0.227 -0.465
H -1.455 0.547 -2.022
H -1.813 -1.417 0.914
H 2.532 -0.662 -0.682
H 0.440 -1.140 -2.047
C -0.017 0.845 1.112
C -1.125 -1.594 1.738
H 2.036 0.157 1.537
N 1.219 0.643 -2.726
C 1.289 0.230 0.756

Bonds of each atom but hydrogen, with their lengths:
O1: N20 1.221
O2: S6 1.481
C4: C9 1.493, C10 1.333, H13 1.083
S6: O2 1.481, C17 1.854, C18 1.794
O8: N20 1.216
C9: C4 1.493, C12 1.493, H16 1.089, N20 1.528
C10: C4 1.333, H7 1.081, C17 1.485
C12: C9 1.493, H15 1.082, C21 1.333
C17: H5 1.095, S6 1.854, C10 1.485, C21 1.487
C18: H3 1.087, S6 1.794, H11 1.088, H14 1.088
N20: O1 1.221, O8 1.216, C9 1.528
C21: C12 1.333, C17 1.487, H19 1.083

Double bonds: O1=N20, O2=S6, C4=C10, C12=C21

C9 [C@@H]: H16, N20, C12 clockwise seen from C4

SMILES: C[S@](=O)[C@@H]1C=C[C@@H]([N+](=O)[O-])C=C1

Atoms in the order of the SMILES: C18, S6, O2, C17, C10, C4, C9, N20, O1, O8, C12, C21